**Calculated electron affinities of radicals (gas phase, 298.15 K, ±0.4 kcal/mol)**

| radical | anion | electron affinity (kcal/mol) |
| --- | --- | --- |
| [CH2]S(=O)C1CC1 | [CH2-]S(=O)C1CC1 | 41.1 |
| CS(=O)[C]1CC1 | CS(=O)[C-]1CC1 | 41.5 |
| [CH2]S(=O)C1CC1N | [CH2-]S(=O)C1CC1N | 42.7 |
| CS(=O)[C]1CC1N | CS(=O)[C-]1CC1N | 44.3 |
| CS(=O)[C]1CC1CO | CS(=O)[C-]1CC1CO | 46.9 |
| [CH2]S(=O)C1CC1CO | [CH2-]S(=O)C1CC1CO | 49.0 |
| CS(=O)(=O)[C]1CC1 | CS(=O)(=O)[C-]1CC1 | 49.2 |
| CSC1C[C]1C=O | CSC1C[C-]1C=O | 49.7 |
| [CH2]S(=O)(=O)C1CC1 | [CH2-]S(=O)(=O)C1CC1 | 50.8 |
| CS(=O)(=O)[C]1CC1O | CS(=O)(=O)[C-]1CC1O | 54.2 |
| CS(=O)C1CC1C[O] | CS(=O)C1CC1C[O-] | 55.8 |
| [CH2]S(=O)(=O)C1CC1O | [CH2-]S(=O)(=O)C1CC1O | 56.7 |